# Electron affinities of radicals, calculated (isolated molecules, 298.15 K, from a machine-learned potential, ±2 kJ/mol)

radical: anion | electron affinity (kJ/mol)
C=CC([N]C=Cc1ccc(N)cc1)NC(C)=O: C=CC([N-]C=Cc1ccc(N)cc1)NC(C)=O | 167
C=CC(NC=Cc1ccc([NH])cc1)NC(C)=O: C=CC(NC=Cc1ccc([NH-])cc1)NC(C)=O | 176
[CH2]C(=O)NC(C=C)NC=Cc1ccc(N)cc1: C=CC(NC=Cc1ccc(N)cc1)NC([CH2-])=O | 188
[CH2]C(=O)OCOCC=C: C=CCOCOC([CH2-])=O | 201
C=CC([N]C(C)=O)NC=Cc1ccc(N)cc1: C=CC([N-]C(C)=O)NC=Cc1ccc(N)cc1 | 282
C[Si](C)(C)OC=CC([O])=O: C[Si](C)(C)OC=CC(=O)[O-] | 326
[O]C(=O)c1cc(C(F)(F)F)[nH]n1: O=C([O-])c1cc(C(F)(F)F)[nH]n1 | 367
[O]C(=O)OCc1ccc(Cl)cc1: O=C([O-])OCc1ccc(Cl)cc1 | 381
O=C(O)C1=N[N]C(C(F)(F)F)=C1: O=C(O)c1cc(C(F)(F)F)[n-]n1 | 445